**Geometry and vibrations (computed, isolated molecules, Å, at the energy minimum)**

**Fc1ccc(Oc2nn[nH]n2)c2c(Cc3ncccn3)ccnc12, C15H10FN7O**

34
Fc1ccc(Oc2nn[nH]n2)c2c(Cc3ncccn3)ccnc12 C15H10FN7O
F 4.42 -2.38 0.28
C 3.39 -1.64 -0.12
C 2.92 -1.77 -1.39
C 1.85 -0.96 -1.80
C 1.27 -0.09 -0.93
O 0.26 0.77 -1.37
C -0.74 0.26 -2.08
N -1.25 -0.99 -1.93
N -2.27 -1.04 -2.75
N -2.33 0.14 -3.33
N -1.39 1.00 -2.96
C 1.71 0.06 0.41
C 1.14 0.93 1.39
C -0.07 1.79 1.16
C -1.34 1.01 0.95
N -1.37 -0.25 1.39
C -2.51 -0.92 1.19
C -3.61 -0.35 0.58
C -3.47 0.97 0.18
N -2.34 1.66 0.35
C 1.73 0.95 2.63
C 2.84 0.14 2.91
N 3.38 -0.69 2.05
C 2.82 -0.74 0.82
H 3.39 -2.47 -2.07
H 1.48 -1.04 -2.81
H -3.03 0.36 -4.02
H 0.06 2.45 0.30
H -0.21 2.42 2.03
H -2.53 -1.95 1.53
H -4.53 -0.90 0.42
H -4.29 1.51 -0.29
H 1.33 1.59 3.40
H 3.30 0.17 3.90

Frequencies (harmonic, cm-1): 20, 26, 41, 56, 68, 72, 101, 150, 169, 186, 212, 250, 292, 299, 324, 358, 372, 400, 405, 457, 471, 482, 498, 529, 574, 576, 602, 619, 637, 642, 672, 701, 720, 734, 770, 783, 800, 814, 822, 836, 844, 851, 877, 932, 936, 967, 985, 1002, 1009, 1010, 1022, 1033, 1072, 1095, 1111, 1114, 1151, 1156, 1189, 1196, 1206, 1222, 1250, 1254, 1268, 1276, 1288, 1308, 1338, 1365, 1371, 1380, 1416, 1435, 1459, 1470, 1479, 1504, 1511, 1557, 1571, 1612, 1621, 1627, 1644, 1673, 3052, 3128, 3164, 3170, 3183, 3192, 3205, 3221, 3222, 3662
Zero-point energy: 153.5 kcal/mol
Entropy at 298.15 K (vibrations below 60 cm^-1 counted as 60): 574.8 J/(mol K)
Rotational constants (GHz): 0.429, 0.213, 0.166

**CC(C)(C)C/C=C/CC#N, C9H15N**

25
CC(C)(C)C/C=C/CC#N C9H15N
C -1.64 -0.38 0.89
C -1.30 -0.07 -0.57
C -1.00 -1.37 -1.31
C -2.48 0.62 -1.23
C -0.09 0.88 -0.64
C 1.17 0.35 -0.03
C 1.76 0.88 1.04
C 3.02 0.36 1.68
C 3.57 -0.82 1.02
N 3.98 -1.76 0.48
H -0.82 -0.90 1.39
H -1.84 0.54 1.44
H -2.52 -1.01 0.94
H -0.18 -1.92 -0.85
H -1.87 -2.02 -1.30
H -0.73 -1.18 -2.35
H -2.72 1.56 -0.72
H -2.26 0.85 -2.27
H -3.37 -0.01 -1.20
H 0.09 1.12 -1.69
H -0.36 1.82 -0.14
H 1.62 -0.52 -0.50
H 1.33 1.75 1.51
H 2.83 0.11 2.73
H 3.79 1.13 1.69

Frequencies (harmonic, cm-1): 31, 59, 74, 128, 192, 222, 262, 271, 278, 300, 320, 347, 359, 380, 410, 453, 505, 670, 736, 791, 866, 913, 934, 952, 954, 961, 970, 1002, 1024, 1051, 1068, 1114, 1190, 1236, 1242, 1282, 1298, 1332, 1342, 1352, 1382, 1402, 1404, 1430, 1475, 1480, 1486, 1491, 1494, 1511, 1515, 1524, 1726, 2302, 3013, 3022, 3024, 3029, 3048, 3062, 3084, 3097, 3099, 3100, 3105, 3108, 3112, 3152, 3158
Zero-point energy: 138.3 kcal/mol
Entropy at 298.15 K (vibrations below 60 cm^-1 counted as 60): 446.6 J/(mol K)
Rotational constants (GHz): 2.577, 0.606, 0.560

**O=C(c1cnno1)c1nnncc1S(=O)(=O)c1cncnn1, C9H4N8O4S**

26
O=C(c1cnno1)c1nnncc1S(=O)(=O)c1cncnn1 C9H4N8O4S
O -0.66 1.04 -0.64
C -1.35 0.07 -0.43
C -2.81 0.09 -0.63
C -3.81 -0.83 -0.54
N -4.98 -0.17 -0.82
N -4.74 1.04 -1.08
O -3.35 1.26 -0.97
C -0.71 -1.21 0.02
N -1.26 -2.34 -0.44
N -0.70 -3.51 -0.19
N 0.40 -3.61 0.52
C 0.97 -2.50 1.02
C 0.44 -1.25 0.80
S 1.16 0.13 1.68
O 2.14 -0.43 2.54
O 0.11 0.95 2.18
C 2.00 1.04 0.41
C 1.89 2.43 0.31
N 2.58 3.06 -0.62
C 3.31 2.27 -1.42
N 3.42 0.94 -1.36
N 2.74 0.31 -0.41
H -3.77 -1.88 -0.31
H 1.86 -2.64 1.62
H 1.25 3.00 0.97
H 3.88 2.74 -2.20

Frequencies (harmonic, cm-1): 15, 36, 40, 49, 54, 84, 121, 148, 156, 166, 200, 222, 233, 256, 293, 305, 341, 373, 376, 389, 450, 481, 504, 574, 610, 623, 632, 638, 684, 702, 717, 756, 774, 781, 802, 828, 869, 923, 940, 964, 981, 986, 1011, 1032, 1053, 1062, 1074, 1112, 1121, 1150, 1178, 1213, 1227, 1240, 1267, 1301, 1370, 1388, 1402, 1406, 1415, 1438, 1551, 1555, 1568, 1592, 1593, 1740, 3206, 3219, 3223, 3318
Zero-point energy: 95.9 kcal/mol
Entropy at 298.15 K (vibrations below 60 cm^-1 counted as 60): 574.2 J/(mol K)
Rotational constants (GHz): 0.401, 0.216, 0.170

**OCCOB(O)c1cnccn1, C6H9BN2O3**

21
OCCOB(O)c1cnccn1 C6H9BN2O3
O -2.28 0.66 -2.17
C -3.11 0.30 -1.07
C -2.46 0.81 0.19
O -1.26 0.09 0.44
B -0.06 0.69 0.35
O 0.09 2.03 0.15
C 1.24 -0.19 0.51
C 1.22 -1.57 0.72
N 2.33 -2.30 0.84
C 3.48 -1.63 0.77
C 3.52 -0.25 0.57
N 2.41 0.47 0.44
H -2.57 0.18 -2.94
H -4.10 0.75 -1.17
H -3.21 -0.79 -1.00
H -3.13 0.66 1.03
H -2.25 1.88 0.09
H 1.03 2.24 0.12
H 0.28 -2.10 0.78
H 4.39 -2.20 0.86
H 4.46 0.27 0.51

Frequencies (harmonic, cm-1): 29, 42, 72, 102, 133, 180, 216, 257, 316, 328, 384, 406, 431, 517, 616, 656, 660, 687, 782, 784, 866, 888, 913, 977, 997, 1014, 1039, 1072, 1110, 1116, 1130, 1172, 1182, 1192, 1252, 1280, 1310, 1332, 1371, 1403, 1431, 1466, 1476, 1506, 1513, 1525, 1572, 1623, 3011, 3057, 3067, 3122, 3174, 3190, 3194, 3778, 3866
Zero-point energy: 102.6 kcal/mol
Entropy at 298.15 K (vibrations below 60 cm^-1 counted as 60): 447.6 J/(mol K)
Rotational constants (GHz): 2.144, 0.469, 0.430